## Computed geometry (gas phase, Å, at the energy minimum)

47
C14H23FN6O2Si
H -2.7558 2.4200 0.2184
C 1.8278 3.4882 0.8405
C -0.7327 -3.5170 -2.5277
C -2.4523 3.4615 0.1157
H 2.0910 4.4105 1.3580
H -0.7529 -5.4176 -3.5183
H 2.0940 -0.7952 1.8402
H -0.5053 6.0488 -0.0511
H 1.5497 0.2026 3.1995
H 2.1405 3.5779 -0.2023
C 0.2691 1.9852 1.6729
C -0.1845 -5.5351 -1.4225
H -0.8651 5.6870 -1.7419
O -0.0328 -7.5186 -0.1919
H -1.5757 1.0708 1.8546
H -0.5762 -7.3945 -2.0719
H -0.6097 1.4852 -1.6997
C 1.5654 1.2967 1.3346
C 1.4392 0.0212 2.1290
H 0.7743 5.4997 -1.1337
H -3.1045 3.9215 -0.6292
C -0.1722 -3.4088 -0.3572
H -0.5325 -0.7701 2.6638
C -0.3850 2.5285 -1.9252
C -0.5779 -4.8906 -2.5923
C -0.0470 -0.3202 1.7979
H 0.6520 2.5843 -2.2628
C 0.0225 -4.7735 -0.2714
Si -0.6736 3.6062 -0.4239
O 0.3868 -3.0722 1.9384
H -1.0180 2.8363 -2.7601
H 0.2627 2.2210 2.7504
H -2.6203 3.9713 1.0652
F -1.1116 -2.8834 -3.6380
N 2.5522 2.3540 1.4616
H -0.4684 -0.9244 -0.2007
H 0.3122 -5.2128 0.6682
C 0.0457 -2.5725 0.8748
N -0.6988 0.9437 1.3701
N -0.1622 -1.2571 0.6997
H 2.6829 2.5603 2.4459
N 0.0652 -6.9072 -1.4614
N -0.5480 -2.7648 -1.4742
H 1.5055 1.0423 0.2705
C -0.2786 5.3732 -0.8767
N 0.3558 3.2138 0.9125
H 0.8472 -7.8762 -0.0481
SMILES: C[Si](C)(C)N1CN[C@H]2C[C@H](NC(=O)c3cc(NO)cc(F)n3)N[C@@H]21

47
C14H23FN6O2Si
H -4.9543 -2.6493 -6.2682
O 0.5755 -1.5195 -2.2741
C -1.6978 -2.2176 -2.1253
C 2.0565 0.3204 1.4726
H 2.3201 0.0657 4.3046
H 3.9202 2.9774 0.6103
H -0.2744 2.6484 -0.0506
H -0.1136 -1.4806 2.3487
H 3.0689 0.4016 1.0689
C -3.1055 -2.5863 -4.0124
H -0.1337 0.8559 2.9920
H 1.8071 5.3632 2.4286
O -4.3996 -3.2968 -5.8257
H -0.1149 4.3835 0.2661
C -4.1302 -2.9037 -3.1347
H 2.7583 2.4950 -0.6297
N -2.6787 -2.5148 -1.2522
H -0.8590 3.3274 1.4644
C -3.8271 -2.8379 -1.7807
Si 1.6070 3.0840 1.4961
H 1.7444 -2.0130 -0.0060
H -2.4824 -2.8678 -5.8970
H 1.1456 4.2660 3.6306
N -0.2864 -1.9061 -0.2117
C -0.0636 3.3916 0.7193
N 1.0848 -0.0394 0.4319
N 1.7343 1.5168 2.2201
H -5.1093 -3.1995 -3.4703
H -1.0145 -1.9683 -4.1204
F -4.8003 -3.1370 -0.9200
N 1.4901 -0.1808 3.7795
H -1.1480 -2.0535 0.2901
H 2.8752 4.2435 3.2812
C -1.8530 -2.2334 -3.4927
H 1.0454 -2.8104 2.2051
C 2.9360 3.1909 0.1919
N -3.2924 -2.5334 -5.3927
C 0.8890 1.0681 3.3240
C 1.8868 4.3532 2.8345
C 1.9203 -0.8222 2.5353
C -0.3590 -1.8435 -1.5532
H 2.9638 4.1949 -0.2348
C 0.9097 -1.4873 0.4708
H 1.3756 0.2566 -0.4911
H 0.8524 1.8022 4.1265
H 2.8656 -1.3373 2.6905
C 0.8650 -1.7668 1.9597
SMILES: C[Si](C)(C)N1CN[C@H]2C[C@@H](NC(=O)c3cc(NO)cc(F)n3)N[C@H]21

35
C13H15BN2O4
H -0.6100 -4.8700 -0.8115
H 0.0165 2.7069 0.7624
H 0.9792 3.5597 -1.3860
O -1.2918 1.4891 2.8714
C 1.2793 -0.0409 2.0713
H -1.9126 1.6149 3.5939
C 0.6151 0.2244 -2.3291
C -1.5619 0.8044 -0.2689
C -0.2400 -1.5884 0.8376
C 1.1943 1.6425 -2.3538
H 2.2601 1.5908 -2.1117
O 2.1425 -0.8827 2.0608
H -2.0719 1.6085 0.2932
C 0.0456 -2.8336 -1.1467
H 1.2045 -0.4287 -2.9750
N -0.8680 -3.7888 0.8828
O -1.8766 -0.7727 3.1939
H 1.4402 0.9325 2.5632
H 1.5798 1.9744 0.4167
H 1.1190 2.0606 -3.3577
C -0.0903 0.6497 0.0879
H -0.4093 0.2173 -2.6993
C 0.5427 2.0375 0.0797
O -2.1702 0.1144 -1.0499
C 0.1628 -1.6313 -0.5050
H 0.3146 -2.9836 -2.1827
C 0.5073 2.5774 -1.3554
B -1.1693 0.1687 2.5473
C 0.6607 -0.2743 -0.8962
H -1.6564 -1.6656 2.8603
N -0.7473 -2.6046 1.5037
H -0.5336 2.7249 -1.6601
H 1.7126 -0.2430 -0.5780
C -0.0895 -0.2033 1.4218
C -0.4784 -3.8872 -0.3809
SMILES: O=C[C@]1(B(O)O)c2nnccc2[C@H]2CCCC[C@@]21C=O